# Bond strengths (computed, gas phase, 298.15 K, ±0.5 kcal/mol)

## O=[N+]([O-])c1ccc(C2CCC2B(O)O)cc1

| bond | radicals formed | bond dissociation enthalpy (kcal/mol) |
| --- | --- | --- |
| B-O | O=[N+]([O-])c1ccc(C2CCC2[B]O)cc1 + hydroxyl radical ([OH]) | 149.5 |
| C-H | O=[N+]([O-])c1[c]cc(C2CCC2B(O)O)cc1 + hydrogen atom ([H]) | 115.7 |
| C-H | O=[N+]([O-])c1c[c]c(C2CCC2B(O)O)cc1 + hydrogen atom ([H]) | 112.9 |
| O-H | [O]B(O)C1CCC1c1ccc([N+](=O)[O-])cc1 + hydrogen atom ([H]) | 112.8 |
| C-C | O=[N+]([O-])c1cc[c]cc1 + OB(O)C1[CH]CC1 | 104.9 |
| C-B | O=[N+]([O-])c1ccc(C2[CH]CC2)cc1 + O[B]O | 102.8 |
| C-H | O=[N+]([O-])c1ccc(C2[CH]CC2B(O)O)cc1 + hydrogen atom ([H]) | 100.3 |
| C-H | O=[N+]([O-])c1ccc(C2C[CH]C2B(O)O)cc1 + hydrogen atom ([H]) | 99.8 |
| C-H | O=[N+]([O-])c1ccc(C2CC[C]2B(O)O)cc1 + hydrogen atom ([H]) | 92.0 |
| C-H | O=[N+]([O-])c1ccc([C]2CCC2B(O)O)cc1 + hydrogen atom ([H]) | 83.9 |
| C-N | O=[N+][O-] + OB(O)C1CCC1c1cc[c]cc1 | 75.0 |

## CSc1nc(F)cs1

| bond | radicals formed | bond dissociation enthalpy (kcal/mol) |
| --- | --- | --- |
| C-F | CSc1n[c]cs1 + fluorine atom ([F]) | 127.0 |
| C-H | CSc1nc(F)[c]s1 + hydrogen atom ([H]) | 120.8 |
| C-H | [CH2]Sc1nc(F)cs1 + hydrogen atom ([H]) | 95.7 |
| C-S | C[S] + Fc1cs[c]n1 | 88.3 |
| C-S | methyl radical ([CH3]) + Fc1csc([S])n1 | 67.1 |

## CN(CCN)C(=O)C[SiH3]

| bond | radicals formed | bond dissociation enthalpy (kcal/mol) |
| --- | --- | --- |
| N-H | CN(CC[NH])C(=O)C[SiH3] + hydrogen atom ([H]) | 99.5 |
| C-H | CN(CCN)C(=O)[CH][SiH3] + hydrogen atom ([H]) | 96.2 |
| C-H | CN([CH]CN)C(=O)C[SiH3] + hydrogen atom ([H]) | 95.1 |
| Si-H | CN(CCN)C(=O)C[SiH2] + hydrogen atom ([H]) | 92.9 |
| C-H | [CH2]N(CCN)C(=O)C[SiH3] + hydrogen atom ([H]) | 92.3 |
| C-N | C[N]C(=O)C[SiH3] + [CH2]CN | 90.9 |
| C-H | CN(C[CH]N)C(=O)C[SiH3] + hydrogen atom ([H]) | 90.3 |
| C-N | C[N]CCN + O=[C]C[SiH3] | 90.0 |
| C-N | methyl radical ([CH3]) + NCC[N]C(=O)C[SiH3] | 89.2 |
| C-N | [CH2]CN(C)C(=O)C[SiH3] + amino radical ([NH2]) | 87.4 |
| C-Si | [CH2]C(=O)N(C)CCN + [SiH3] | 85.1 |
| C-C | CN([C]=O)CCN + [CH2][SiH3] | 84.7 |
| C-C | [CH2]N(C)C(=O)C[SiH3] + [CH2]N | 76.1 |